Calculated bond dissociation enthalpy by substituent (gas phase, 298.15 K, ±0.6 kcal/mol)

substituent: molecule | product | bond dissociation enthalpy (kcal/mol)
- methoxy: COc1cccc(C(=O)CC#N)c1 | COc1c[c]cc(C(=O)CC#N)c1 + [H] | 113.0
- bromo: N#CCC(=O)c1cccc(Br)c1 | N#CCC(=O)c1c[c]cc(Br)c1 + [H] | 113.3
- hydroxymethyl: N#CCC(=O)c1cccc(CO)c1 | N#CCC(=O)c1c[c]cc(CO)c1 + [H] | 113.0
- nitro: N#CCC(=O)c1cccc([N+](=O)[O-])c1 | N#CCC(=O)c1c[c]cc([N+](=O)[O-])c1 + [H] | 113.9
- aminomethyl: N#CCC(=O)c1cccc(CN)c1 | N#CCC(=O)c1c[c]cc(CN)c1 + [H] | 112.9
- cyclopropyl: N#CCC(=O)c1cccc(C2CC2)c1 | N#CCC(=O)c1c[c]cc(C2CC2)c1 + [H] | 112.8
- carboxy: N#CCC(=O)c1cccc(C(=O)O)c1 | N#CCC(=O)c1c[c]cc(C(=O)O)c1 + [H] | 113.5
- benzyl: N#CCC(=O)c1cccc(Cc2ccccc2)c1 | N#CCC(=O)c1c[c]cc(Cc2ccccc2)c1 + [H] | 112.7